## Calculated geometry (gas phase, Å, at the energy minimum)

16
C5H7ClO2S
H 0.1766 2.3274 0.4316
C 0.1999 0.1736 0.7705
C -1.1224 -0.0883 0.0411
S -1.7868 -1.7660 0.0988
C 0.6488 1.4320 0.0288
C 1.1908 -0.9654 0.6038
H -2.2400 -1.7231 -1.1621
H 0.8284 -1.8794 1.0597
H 1.4108 -1.1585 -0.4440
Cl 2.7363 -0.5637 1.4029
H 0.0532 0.3737 1.8301
O -1.3505 0.0429 -2.3912
H 1.7263 1.5597 0.0119
H -1.8699 0.6091 0.4277
O 0.2084 1.2544 -1.3320
C -0.8100 0.3715 -1.3775

Structure: O=C1OC[C@H](CCl)[C@@H]1S

19
C5H8N2O3S
S 1.3385 -1.1508 1.0558
O -1.1308 -0.5973 -2.8638
C -1.8023 1.4132 0.7300
N -1.7913 1.9767 1.7393
O 2.3494 -0.9749 -0.0241
H 0.4168 0.7554 -0.5806
H -2.5307 -0.0473 -0.5881
C 1.3958 0.3730 1.9803
C -0.3749 0.0098 -0.6740
C -0.2346 -0.6252 -2.0632
H -1.8848 1.3835 -1.3658
H 1.5472 -1.1267 -1.5501
O 0.9286 -1.2125 -2.3115
H 0.6136 0.3587 2.7343
C -1.7337 0.6923 -0.5393
H 1.2698 1.2212 1.3116
H -0.5692 -1.8841 0.1755
H 2.3824 0.4077 2.4353
N -0.1898 -0.9727 0.3984

Structure: C[S@](=O)N[C@H](CC#N)C(=O)O

19
C5H8N2O3S
O -2.3162 -0.1295 -1.1817
S 1.0265 0.1123 -1.4625
H -1.5078 -0.0374 -1.7335
C 1.8764 1.6812 -1.4705
C 0.9082 -1.3010 2.2992
H 2.4042 1.7399 -2.4184
O 0.0168 0.1957 -2.5497
C -2.0657 -0.5298 0.0589
N 0.2808 0.3477 0.0123
O -2.9432 -0.7141 0.8594
H -0.1583 1.2601 0.0883
H 1.1350 2.4771 -1.4138
C -0.5902 -0.7496 0.4324
H -0.7908 -0.0916 2.4770
C -0.4710 -0.9821 1.9374
N 2.0063 -1.5549 2.5552
H -1.1311 -1.7917 2.2385
H 2.5720 1.7165 -0.6368
H -0.2518 -1.6488 -0.0916

Structure: C[S@](=O)N[C@@H](CC#N)C(=O)O

19
C8H7N3O
C 3.0458 0.7254 0.5053
N -5.6713 -1.9689 0.4286
H 4.0291 0.6078 0.9379
C 2.0430 -0.1723 0.8383
H -0.4873 1.1517 -1.0027
C 0.5056 1.0209 -0.5981
C 2.7944 1.7676 -0.3844
C 0.7780 -0.0205 0.2800
C -1.2442 -1.1032 -0.1506
N -3.5237 -1.6278 -0.5007
C -2.4496 -1.3327 0.3678
H 3.5791 2.4629 -0.6438
H 1.3171 2.7206 -1.6127
H -1.0525 -1.1039 -1.2158
H -2.6206 -1.3201 1.4359
O -0.1714 -0.9323 0.6764
C 1.5263 1.9094 -0.9300
N -4.6170 -1.7937 0.0479
H 2.2192 -0.9908 1.5209

Structure: [N-]=[N+]=N/C=C/Oc1ccccc1

22
C6H11NO4
H 4.4552 -1.1161 -0.3347
N -1.0209 -0.6689 -1.1930
O -2.5081 1.8933 -0.4712
O 1.3029 -0.4367 -0.8394
C 3.6391 -0.6566 -0.8806
H -1.0964 0.1797 -1.7371
O 2.2796 -1.2991 0.9965
H 0.5528 0.5935 1.4734
H -4.5214 1.1252 0.2220
C -0.2202 0.6169 0.7083
C 2.3603 -0.8468 -0.1191
H -1.6041 1.2405 2.2423
H 3.5519 -1.0883 -1.8744
C -2.6725 1.1359 0.4507
H -0.8739 -1.4550 -1.8079
H -0.0979 1.5309 0.1257
C -0.0088 -0.5760 -0.2035
H -1.8789 -0.3952 1.6860
O -3.8931 0.7091 0.8253
C -1.5955 0.6033 1.3557
H 0.0213 -1.4985 0.3732
H 3.8287 0.4088 -0.9981

Structure: CC(=O)O[C@H](N)CCC(=O)O

26
C10H9N5O2
O 1.7352 -2.9990 0.6907
C 1.5666 -0.6741 0.9803
C -0.5559 0.8677 -1.4474
C -1.8177 1.7898 -2.8743
H -2.0149 -0.4253 -2.4822
C 0.5203 1.7170 0.4618
H 1.5703 2.3046 2.2715
N 2.2375 -1.8472 1.3060
H 0.1647 -4.2830 0.6832
C -0.0484 2.9828 0.1685
H 2.2990 -1.9765 2.3093
H -1.4804 2.2889 -3.7805
N 0.8196 -0.6300 -0.0900
C -1.0459 2.1391 -1.6218
C 0.2799 0.5866 -0.3615
H -1.4727 -3.0382 3.3065
C -1.2563 0.3296 -2.6764
N -0.8365 3.2320 -0.8651
N 1.8688 0.3258 1.8602
O -1.1544 -3.5515 2.5618
N 0.0368 -2.8805 2.2280
H -2.8990 1.8784 -2.7908
C 0.5625 -3.4286 1.2141
H 0.1702 3.8131 0.8316
H -0.5973 -0.0142 -3.4704
C 1.3479 1.4927 1.5869

Structure: O/N=C/ONc1ncc2cnc3c(c2n1)CC3